## Computed reaction energies (gas phase, 298.15 K, machine-learned potential, ±0.7 kcal/mol)

reaction: heat of reaction (kcal/mol)
CCc1cc(S)ccn1 + nitric acid (O[N+](=O)[O-]) → CCc1cc(S)cc([N+](=O)[O-])n1 + water (O): -29.0